Isomers of C12H12O2, calculated (gas phase, 298.15 K, ±0.2 kcal/mol)

isomer	enthalpy above the lowest of these (kcal/mol)
C=C[C@H]1C[C@H](c2ccccc2)C(=O)O1	0.0
C=C[C@H]1C[C@@H](c2ccccc2)C(=O)O1	0.1